**Bond dissociation enthalpies, computed (gas phase, 298.15 K, some bonds left out, ±2 kJ/mol)**

**N#CCC(=O)C=CCCO**

bond: radicals formed; bond dissociation enthalpy (kJ/mol)
C-C: [CH2]C=CC(=O)CC#N + [CH2]O; 289.6
C-C: [CH2]C#N + O=[C]C=CCCO; 311.7
C-H: N#CCC(=O)C=C[CH]CO + [H]; 350.6
C-H: N#C[CH]C(=O)C=CCCO + [H]; 374.8
C-H: N#CCC(=O)C=CC[CH]O + [H]; 390.8
C-O: [CH2]CC=CC(=O)CC#N + [OH]; 398.5
C-C: N#CC[C]=O + [CH]=CCCO; 414.1
C-C: [CH]=CC(=O)CC#N + [CH2]CO; 430.2
O-H: N#CCC(=O)C=CCC[O] + [H]; 443.4
C-H: N#CCC(=O)C=[C]CCO + [H]; 450.2
C-H: N#CCC(=O)[C]=CCCO + [H]; 460.7
C-C: [C]#N + [CH2]C(=O)C=CCCO; 469.1

**c1nc(OC2OCC3CCCNC3S2)n[nH]1**

C-O: [O]c1nc[nH]n1 + [CH]1OCC2CCCNC2S1; 279.4
C-H: c1nc(OC2OCC3CCCN[C]3S2)n[nH]1 + [H]; 369.3
C-H: [CH]1CCC2COC(Oc3nc[nH]n3)SC2N1 + [H]; 386.6
N-H: c1nc(OC2OCC3CCC[N]C3S2)n[nH]1 + [H]; 399.6
C-H: c1nc(OC2OC[C]3CCCNC3S2)n[nH]1 + [H]; 403.6
C-H: c1nc(O[C]2OCC3CCCNC3S2)n[nH]1 + [H]; 410.3
C-H: [CH]1OC(Oc2nc[nH]n2)SC2NCCCC12 + [H]; 411.3
N-H: C1=NC(OC2OCC3CCCNC3S2)=N[N]1 + [H]; 414.4
C-H: [CH]1CCNC2SC(Oc3nc[nH]n3)OCC12 + [H]; 415.6
C-H: [CH]1CNC2SC(Oc3nc[nH]n3)OCC2C1 + [H]; 417.4
C-H: [c]1nc(OC2OCC3CCCNC3S2)n[nH]1 + [H]; 495.7